Molecules relaxed and distorted: computed positions (Å); atoms in the order of the SMILES, hydrogens last

C=C[C@H](O)OC/C=C\C(C)=O:

Relaxed:
23
positions
C 1.81 0.32 -4.32
C 0.91 -0.10 -3.45
C 0.63 0.58 -2.14
O 1.63 1.48 -1.76
O 0.44 -0.43 -1.19
C -0.08 0.06 0.04
C -0.22 -1.12 0.95
C -0.73 -1.11 2.18
C -1.25 0.10 2.84
C -1.81 -0.07 4.23
O -1.24 1.19 2.29
H 2.39 1.21 -4.14
H 1.97 -0.20 -5.25
H 0.31 -0.98 -3.64
H -0.28 1.19 -2.20
H 2.46 1.00 -1.77
H 0.58 0.81 0.47
H -1.05 0.54 -0.13
H 0.14 -2.05 0.53
H -0.78 -2.04 2.74
H -1.03 -0.46 4.89
H -2.62 -0.79 4.22
H -2.16 0.89 4.61

6.83 eV higher:
23
positions
C 1.77 0.32 -4.40
C 0.95 -0.01 -3.25
C 0.68 0.65 -2.16
O 1.58 1.55 -1.81
O 0.43 -0.41 -1.20
C -0.24 0.04 0.07
C -0.36 -1.14 1.00
C -0.77 -1.13 2.13
C -1.26 0.21 2.92
C -1.89 0.02 4.36
O -1.19 1.30 2.14
H 2.22 1.26 -4.14
H 1.97 -0.31 -5.17
H 0.20 -1.00 -3.71
H -0.21 1.06 -2.19
H 2.59 1.00 -1.68
H 0.71 0.83 0.52
H -1.03 0.62 -0.18
H 0.22 -2.09 0.50
H -0.70 -1.99 2.71
H -1.01 -0.47 4.83
H -2.62 -0.86 4.30
H -2.11 0.97 4.56

CP(C)[C@@H]1CC[C@@H]([SiH3])CC1:

8.21 eV higher:
29
positions
C 2.18 2.42 0.94
P 0.44 2.39 0.77
C 0.72 3.27 -0.75
C 0.32 0.75 0.05
C -1.26 0.69 -0.44
C -1.44 -0.95 -1.18
C -1.05 -1.89 0.09
Si -1.45 -3.72 -0.52
C 0.29 -1.78 0.60
C 0.49 -0.37 1.17
H 2.77 3.32 1.28
H 2.86 1.89 0.06
H 2.49 1.81 1.83
H 0.73 4.30 -0.45
H -0.43 3.49 -1.21
H 1.25 2.85 -1.47
H 1.04 0.55 -0.70
H -1.47 1.18 -1.26
H -1.92 0.77 0.35
H -2.20 -0.92 -1.34
H -0.71 -0.99 -1.83
H -1.90 -1.70 1.00
H -2.77 -3.75 -1.00
H -0.56 -4.12 -1.60
H -1.33 -4.71 0.47
H 0.50 -2.49 1.43
H 0.93 -1.89 -0.14
H -0.26 -0.14 2.07
H 1.57 -0.24 1.60

Relaxed:
29
positions
C 2.36 2.35 1.05
P 0.54 2.39 0.78
C 0.52 3.36 -0.77
C 0.28 0.69 0.09
C -1.13 0.54 -0.47
C -1.40 -0.87 -0.99
C -1.15 -1.92 0.10
Si -1.49 -3.66 -0.52
C 0.27 -1.78 0.65
C 0.53 -0.37 1.17
H 2.70 3.37 1.25
H 2.89 1.97 0.17
H 2.60 1.74 1.91
H 0.88 4.37 -0.56
H -0.49 3.45 -1.16
H 1.16 2.92 -1.54
H 1.00 0.54 -0.72
H -1.30 1.26 -1.27
H -1.85 0.78 0.32
H -2.42 -0.94 -1.37
H -0.73 -1.07 -1.84
H -1.86 -1.73 0.92
H -2.88 -3.77 -1.02
H -0.57 -3.99 -1.63
H -1.30 -4.64 0.56
H 0.44 -2.51 1.45
H 0.99 -2.01 -0.14
H -0.13 -0.17 2.02
H 1.55 -0.30 1.54